**Bond strengths (computed, gas phase, 298.15 K, some bonds left out, machine-learned potential, ±0.02 eV)**

CCOC1CNCN1:

bond: radicals formed | bond dissociation enthalpy (eV)
C-H: [CH2]COC1CNCN1 + hydrogen atom ([H]) | 4.443
N-H: CCOC1CNC[N]1 + hydrogen atom ([H]) | 4.158
C-H: C[CH]OC1CNCN1 + hydrogen atom ([H]) | 4.139
C-H: CCO[C]1CNCN1 + hydrogen atom ([H]) | 4.131
C-H: CCOC1[CH]NCN1 + hydrogen atom ([H]) | 4.087
C-H: CCOC1CN[CH]N1 + hydrogen atom ([H]) | 4.011
N-H: CCOC1C[N]CN1 + hydrogen atom ([H]) | 4.007
C-C: methyl radical ([CH3]) + [CH2]OC1CNCN1 | 3.808
C-O: CC[O] + [CH]1CNCN1 | 3.713
C-O: ethyl radical ([CH2]C) + [O]C1CNCN1 | 3.674

CCOC1CNCNC1:

C-H: [CH2]COC1CNCNC1 + hydrogen atom ([H]) | 4.405
C-H: CCO[C]1CNCNC1 + hydrogen atom ([H]) | 4.161
C-H: CCOC1[CH]NCNC1 + hydrogen atom ([H]) | 4.159
N-H: CCOC1C[N]CNC1 + hydrogen atom ([H]) | 4.151
C-H: C[CH]OC1CNCNC1 + hydrogen atom ([H]) | 4.085
C-O: CC[O] + [CH]1CNCNC1 | 3.789
C-C: methyl radical ([CH3]) + [CH2]OC1CNCNC1 | 3.754
C-O: ethyl radical ([CH2]C) + [O]C1CNCNC1 | 3.518

CCOC1CS1:

C-H: [CH2]COC1CS1 + hydrogen atom ([H]) | 4.455
C-H: CCOC1[CH]S1 + hydrogen atom ([H]) | 4.295
C-H: CCO[C]1CS1 + hydrogen atom ([H]) | 4.285
C-H: C[CH]OC1CS1 + hydrogen atom ([H]) | 4.187
C-O: CC[O] + [CH]1CS1 | 3.909
C-C: methyl radical ([CH3]) + [CH2]OC1CS1 | 3.873